Computed bond dissociation enthalpies (isolated molecules, 298.15 K, some bonds left out, ±0.5 kcal/mol)

C=CCNC(=O)OCCO:

bond: radicals formed | bond dissociation enthalpy (kcal/mol)
C-C: vinyl radical ([CH]=C) + [CH2]NC(=O)OCCO | 94.5
C-N: allyl radical ([CH2]C=C) + [NH]C(=O)OCCO | 82.5
C-N: C=CC[NH] + O=[C]OCCO | 103.1
C-O: C=CCN[C]=O + [O]CCO | 100.1
C-O: C=CCNC([O])=O + [CH2]CO | 91.3
C-C: [CH2]OC(=O)NCC=C + [CH2]O | 88.0
C-O: [CH2]COC(=O)NCC=C + hydroxyl radical ([OH]) | 96.6
C-H: [CH]=CCNC(=O)OCCO + hydrogen atom ([H]) | 111.7
C-H: C=[C]CNC(=O)OCCO + hydrogen atom ([H]) | 109.2
C-H: C=C[CH]NC(=O)OCCO + hydrogen atom ([H]) | 81.9
N-H: C=CC[N]C(=O)OCCO + hydrogen atom ([H]) | 109.3
C-H: C=CCNC(=O)O[CH]CO + hydrogen atom ([H]) | 99.8
C-H: C=CCNC(=O)OC[CH]O + hydrogen atom ([H]) | 91.3
O-H: C=CCNC(=O)OCC[O] + hydrogen atom ([H]) | 107.4

C=CCNC(=O)OCCl:

C-C: vinyl radical ([CH]=C) + [CH2]NC(=O)OCCl | 94.6
C-N: allyl radical ([CH2]C=C) + [NH]C(=O)OCCl | 81.4
C-N: C=CC[NH] + O=[C]OCCl | 102.4
C-O: C=CCN[C]=O + [O]CCl | 95.2
C-O: C=CCNC([O])=O + [CH2]Cl | 85.6
C-Cl: [CH2]OC(=O)NCC=C + chlorine atom ([Cl]) | 81.7
C-H: [CH]=CCNC(=O)OCCl + hydrogen atom ([H]) | 112.0
C-H: C=[C]CNC(=O)OCCl + hydrogen atom ([H]) | 108.0
C-H: C=C[CH]NC(=O)OCCl + hydrogen atom ([H]) | 80.0
N-H: C=CC[N]C(=O)OCCl + hydrogen atom ([H]) | 109.5
C-H: C=CCNC(=O)O[CH]Cl + hydrogen atom ([H]) | 97.4

C=CCNC(=O)OCN(C)C:

C-C: vinyl radical ([CH]=C) + [CH2]NC(=O)OCN(C)C | 95.0
C-N: allyl radical ([CH2]C=C) + CN(C)COC([NH])=O | 81.2
C-N: C=CC[NH] + CN(C)CO[C]=O | 100.5
C-O: C=CCN[C]=O + CN(C)C[O] | 99.7
C-O: C=CCNC([O])=O + [CH2]N(C)C | 86.1
C-N: [CH2]OC(=O)NCC=C + C[N]C | 84.1
C-N: C=CCNC(=O)OC[N]C + methyl radical ([CH3]) | 82.0
C-H: [CH]=CCNC(=O)OCN(C)C + hydrogen atom ([H]) | 111.6
C-H: C=[C]CNC(=O)OCN(C)C + hydrogen atom ([H]) | 109.0
C-H: C=C[CH]NC(=O)OCN(C)C + hydrogen atom ([H]) | 81.0
N-H: C=CC[N]C(=O)OCN(C)C + hydrogen atom ([H]) | 108.2
C-H: C=CCNC(=O)O[CH]N(C)C + hydrogen atom ([H]) | 97.2
C-H: [CH2]N(C)COC(=O)NCC=C + hydrogen atom ([H]) | 94.6

C=CCNC(=O)OCNC(C)=O:

C-C: vinyl radical ([CH]=C) + [CH2]NC(=O)OCNC(C)=O | 94.1
C-N: allyl radical ([CH2]C=C) + CC(=O)NCOC([NH])=O | 82.4
C-N: C=CC[NH] + CC(=O)NCO[C]=O | 103.3
C-O: C=CCN[C]=O + CC(=O)NC[O] | 101.0
C-O: C=CCNC([O])=O + [CH2]NC(C)=O | 87.3
C-N: [CH2]OC(=O)NCC=C + CC([NH])=O | 99.6
C-N: C=CCNC(=O)OC[NH] + acetyl radical (C[C]=O) | 99.3
C-C: C=CCNC(=O)OCN[C]=O + methyl radical ([CH3]) | 89.0
C-H: [CH]=CCNC(=O)OCNC(C)=O + hydrogen atom ([H]) | 111.2
C-H: C=[C]CNC(=O)OCNC(C)=O + hydrogen atom ([H]) | 109.6
C-H: C=C[CH]NC(=O)OCNC(C)=O + hydrogen atom ([H]) | 79.5
N-H: C=CC[N]C(=O)OCNC(C)=O + hydrogen atom ([H]) | 109.4
N-H: C=CCNC(=O)OC[N]C(C)=O + hydrogen atom ([H]) | 110.6
C-H: [CH2]C(=O)NCOC(=O)NCC=C + hydrogen atom ([H]) | 98.4

C=CCNC(=O)OCO:

C-C: vinyl radical ([CH]=C) + [CH2]NC(=O)OCO | 94.5
C-N: allyl radical ([CH2]C=C) + [NH]C(=O)OCO | 82.7
C-N: C=CC[NH] + O=[C]OCO | 104.0
C-O: C=CCN[C]=O + [O]CO | 99.5
C-O: C=CCNC([O])=O + [CH2]O | 94.1
C-O: [CH2]OC(=O)NCC=C + hydroxyl radical ([OH]) | 101.5
C-H: [CH]=CCNC(=O)OCO + hydrogen atom ([H]) | 112.0
C-H: C=[C]CNC(=O)OCO + hydrogen atom ([H]) | 109.2
C-H: C=C[CH]NC(=O)OCO + hydrogen atom ([H]) | 79.8
N-H: C=CC[N]C(=O)OCO + hydrogen atom ([H]) | 109.6
C-H: C=CCNC(=O)O[CH]O + hydrogen atom ([H]) | 98.1
O-H: C=CCNC(=O)OC[O] + hydrogen atom ([H]) | 107.6

C=CCNC(=O)OCOC:

C-C: vinyl radical ([CH]=C) + [CH2]NC(=O)OCOC | 94.4
C-N: allyl radical ([CH2]C=C) + COCOC([NH])=O | 82.4
C-N: C=CC[NH] + COCO[C]=O | 101.7
C-O: C=CCN[C]=O + COC[O] | 97.0
C-O: C=CCNC([O])=O + [CH2]OC | 90.6
C-O: [CH2]OC(=O)NCC=C + methoxy radical (C[O]) | 89.7
C-O: C=CCNC(=O)OC[O] + methyl radical ([CH3]) | 82.9
C-H: [CH]=CCNC(=O)OCOC + hydrogen atom ([H]) | 111.6
C-H: C=[C]CNC(=O)OCOC + hydrogen atom ([H]) | 109.2
C-H: C=C[CH]NC(=O)OCOC + hydrogen atom ([H]) | 80.7
N-H: C=CC[N]C(=O)OCOC + hydrogen atom ([H]) | 108.9
C-H: C=CCNC(=O)O[CH]OC + hydrogen atom ([H]) | 99.2
C-H: [CH2]OCOC(=O)NCC=C + hydrogen atom ([H]) | 97.3

C=CCNC(=O)OCS(C)(=O)=O:

C-C: vinyl radical ([CH]=C) + [CH2]NC(=O)OCS(C)(=O)=O | 94.6
C-N: allyl radical ([CH2]C=C) + CS(=O)(=O)COC([NH])=O | 83.3
C-N: C=CC[NH] + CS(=O)(=O)CO[C]=O | 104.6
C-O: C=CCN[C]=O + CS(=O)(=O)C[O] | 100.1
C-O: C=CCNC([O])=O + [CH2]S(C)(=O)=O | 88.6
C-S: [CH2]OC(=O)NCC=C + C[S](=O)=O | 67.9
C-S: C=CCNC(=O)OC[S](=O)=O + methyl radical ([CH3]) | 71.1
C-H: [CH]=CCNC(=O)OCS(C)(=O)=O + hydrogen atom ([H]) | 111.9
C-H: C=[C]CNC(=O)OCS(C)(=O)=O + hydrogen atom ([H]) | 108.2
C-H: C=C[CH]NC(=O)OCS(C)(=O)=O + hydrogen atom ([H]) | 80.4
N-H: C=CC[N]C(=O)OCS(C)(=O)=O + hydrogen atom ([H]) | 108.9
C-H: C=CCNC(=O)O[CH]S(C)(=O)=O + hydrogen atom ([H]) | 99.0
C-H: [CH2]S(=O)(=O)COC(=O)NCC=C + hydrogen atom ([H]) | 103.4

C=CCNC(=O)OCSC:

C-C: vinyl radical ([CH]=C) + [CH2]NC(=O)OCSC | 94.3
C-N: allyl radical ([CH2]C=C) + CSCOC([NH])=O | 81.6
C-N: C=CC[NH] + CSCO[C]=O | 102.1
C-O: C=CCN[C]=O + CSC[O] | 96.7
C-O: C=CCNC([O])=O + [CH2]SC | 81.2
C-S: [CH2]OC(=O)NCC=C + C[S] | 72.2
C-S: C=CCNC(=O)OC[S] + methyl radical ([CH3]) | 73.5
C-H: [CH]=CCNC(=O)OCSC + hydrogen atom ([H]) | 111.6
C-H: C=[C]CNC(=O)OCSC + hydrogen atom ([H]) | 109.4
C-H: C=C[CH]NC(=O)OCSC + hydrogen atom ([H]) | 80.2
N-H: C=CC[N]C(=O)OCSC + hydrogen atom ([H]) | 109.4
C-H: C=CCNC(=O)O[CH]SC + hydrogen atom ([H]) | 94.8
C-H: [CH2]SCOC(=O)NCC=C + hydrogen atom ([H]) | 95.2